Calculated geometry and vibrations (isolated molecules, Å, at the energy minimum)

C[C@@H](c1cccc2ncc3[nH]ccc3c12)C(F)(F)Nc1cnon1, C16H13F2N5O

37
C[C@@H](c1cccc2ncc3[nH]ccc3c12)C(F)(F)Nc1cnon1
C 0.8724 -2.5972 1.6208
C 0.5189 -1.4715 0.6499
C 0.0558 -0.2026 1.3379
C 0.7505 0.2414 2.4472
C 0.3511 1.3762 3.1658
C -0.7746 2.0578 2.7819
C -1.5114 1.6508 1.6525
N -2.6292 2.4093 1.3828
C -3.3529 2.1027 0.3433
C -2.9957 1.0432 -0.5093
N -3.6028 0.6420 -1.6678
C -2.8795 -0.3799 -2.2138
C -1.8058 -0.6574 -1.4085
C -1.8660 0.2432 -0.2929
C -1.0837 0.5256 0.8834
C 1.6898 -1.2070 -0.2882
F 1.9527 -2.3320 -1.0193
F 2.8407 -1.0047 0.4316
N 1.4489 -0.1440 -1.1794
C 2.4520 0.2809 -2.0326
C 3.5226 -0.4577 -2.6124
N 4.1867 0.3341 -3.4010
O 3.5648 1.5440 -3.3376
N 2.4906 1.5046 -2.4787
H 1.7210 -2.3428 2.2493
H 0.0167 -2.7992 2.2609
H 1.1188 -3.5033 1.0714
H -0.2832 -1.8359 0.0173
H 1.6241 -0.3030 2.7744
H 0.9218 1.6965 4.0254
H -1.1351 2.9215 3.3213
H -4.2335 2.7055 0.1483
H -4.4239 1.0551 -2.0674
H -3.1736 -0.8315 -3.1444
H -1.0598 -1.3895 -1.6521
H 0.9053 0.6093 -0.7838
H 3.8053 -1.4846 -2.4763

Frequencies (harmonic, cm-1): 24, 32, 33, 55, 76, 81, 125, 128, 169, 204, 225, 242, 247, 274, 284, 307, 322, 333, 354, 403, 444, 452, 483, 504, 521, 530, 541, 558, 580, 616, 622, 626, 650, 680, 704, 710, 722, 745, 769, 780, 788, 831, 842, 854, 872, 873, 905, 908, 925, 928, 941, 949, 989, 997, 1014, 1022, 1051, 1059, 1079, 1100, 1125, 1136, 1137, 1179, 1189, 1211, 1232, 1242, 1262, 1282, 1288, 1312, 1326, 1368, 1374, 1397, 1419, 1439, 1440, 1460, 1471, 1494, 1498, 1506, 1517, 1523, 1526, 1578, 1611, 1633, 1648, 1651, 3062, 3140, 3145, 3148, 3160, 3193, 3208, 3216, 3265, 3287, 3294, 3576, 3685
Zero-point energy: 174.3 kcal/mol
Entropy at 298.15 K (vibrations below 60 cm^-1 counted as 60): 591.0 J/(mol K)
Rotational constants (GHz): 0.343, 0.184, 0.160

CN1CCO[C@@]1(C=O)[C@@H](COC(C)(C)C)n1cnnc1, C13H22N4O3

42
CN1CCO[C@@]1(C=O)[C@@H](COC(C)(C)C)n1cnnc1
C -0.1184 -0.7638 -3.5091
N 0.4419 -1.2397 -2.2588
C 0.3899 -2.6784 -2.0680
C 0.8612 -2.7790 -0.6344
O 0.3430 -1.5924 -0.0131
C -0.0448 -0.6677 -1.0101
C -1.5754 -0.5399 -0.9851
O -2.1739 0.2179 -1.7059
C 0.5938 0.7054 -0.7311
C 0.3922 1.1227 0.7199
O -0.9858 1.0358 0.9820
C -1.3912 1.1106 2.3631
C -0.9024 -0.1123 3.1281
C -0.8840 2.3972 2.9979
C -2.9068 1.1151 2.2876
N 2.0058 0.6960 -1.0380
C 3.0009 0.0041 -0.4129
N 4.1305 0.1199 -1.0594
N 3.8833 0.9074 -2.1689
C 2.6175 1.2228 -2.1343
H -1.1532 -1.0831 -3.6722
H -0.0978 0.3229 -3.5399
H 0.5019 -1.1425 -4.3196
H 1.0586 -3.1763 -2.7681
H -0.6226 -3.0881 -2.1932
H 0.4701 -3.6404 -0.0989
H 1.9500 -2.7690 -0.5801
H -2.0860 -1.2480 -0.3098
H 0.1133 1.4327 -1.3866
H 0.7675 2.1409 0.8521
H 0.9643 0.4518 1.3636
H -1.2048 -1.0229 2.6128
H 0.1810 -0.1208 3.2387
H -1.3343 -0.1137 4.1285
H -1.1930 3.2576 2.4051
H 0.2018 2.4026 3.0875
H -1.2988 2.5005 3.9999
H -3.2516 1.9739 1.7145
H -3.3361 1.1604 3.2874
H -3.2608 0.2096 1.7964
H 2.8525 -0.5578 0.4913
H 2.1009 1.8282 -2.8589

Frequencies (harmonic, cm-1): 18, 33, 39, 58, 67, 83, 93, 123, 150, 173, 190, 200, 210, 234, 239, 252, 266, 270, 279, 282, 289, 342, 346, 370, 400, 442, 452, 461, 477, 554, 589, 639, 664, 682, 690, 734, 762, 827, 838, 852, 886, 920, 926, 927, 938, 955, 960, 963, 988, 1011, 1031, 1046, 1052, 1063, 1089, 1095, 1122, 1126, 1141, 1158, 1175, 1192, 1209, 1212, 1229, 1234, 1244, 1264, 1276, 1280, 1288, 1303, 1308, 1352, 1373, 1386, 1387, 1402, 1404, 1405, 1420, 1428, 1447, 1467, 1479, 1487, 1492, 1492, 1496, 1506, 1509, 1513, 1518, 1522, 1527, 1532, 1557, 1775, 2945, 2962, 3001, 3026, 3038, 3042, 3046, 3058, 3076, 3091, 3094, 3101, 3117, 3120, 3123, 3125, 3126, 3130, 3133, 3136, 3264, 3279
Zero-point energy: 223.3 kcal/mol
Entropy at 298.15 K (vibrations below 60 cm^-1 counted as 60): 615.7 J/(mol K)
Rotational constants (GHz): 0.499, 0.275, 0.227

COCCC(=O)OCc1ccc(OC)cc1, C12H16O4

32
COCCC(=O)OCc1ccc(OC)cc1
C -5.6004 -1.8169 0.0675
O -4.4058 -1.3890 0.6778
C -3.3623 -2.3167 0.4827
C -2.1003 -1.7027 1.0379
C -1.6520 -0.5366 0.1946
O -1.7145 -0.5046 -1.0090
O -1.1463 0.4485 0.9499
C -0.6176 1.5869 0.2274
C 0.8212 1.3868 -0.1334
C 1.1883 0.7823 -1.3408
C 2.5199 0.5810 -1.6539
C 3.5185 0.9829 -0.7638
O 4.7952 0.7436 -1.1619
C 5.8254 1.1373 -0.2772
C 3.1718 1.5888 0.4401
C 1.8247 1.7830 0.7406
H -5.9340 -2.7739 0.4808
H -5.4718 -1.9256 -1.0132
H -6.3543 -1.0608 0.2652
H -3.2357 -2.5260 -0.5841
H -3.5896 -3.2565 0.9985
H -2.2474 -1.3831 2.0664
H -1.2935 -2.4379 1.0211
H -0.7318 2.4155 0.9204
H -1.2320 1.7520 -0.6537
H 0.4169 0.4613 -2.0266
H 2.8139 0.1151 -2.5833
H 6.7567 0.8658 -0.7622
H 5.8065 2.2145 -0.1037
H 5.7462 0.6148 0.6775
H 3.9245 1.9137 1.1411
H 1.5595 2.2563 1.6774

Frequencies (harmonic, cm-1): 12, 26, 31, 54, 81, 85, 114, 140, 178, 224, 230, 246, 275, 286, 319, 339, 369, 424, 434, 466, 522, 534, 598, 602, 647, 691, 728, 776, 824, 843, 854, 866, 868, 951, 981, 990, 1006, 1032, 1039, 1046, 1083, 1103, 1132, 1174, 1183, 1186, 1196, 1203, 1213, 1233, 1249, 1268, 1287, 1289, 1299, 1338, 1362, 1385, 1416, 1432, 1458, 1464, 1480, 1481, 1497, 1501, 1507, 1510, 1518, 1526, 1558, 1630, 1665, 1788, 2993, 3000, 3022, 3042, 3054, 3064, 3091, 3091, 3135, 3142, 3151, 3158, 3176, 3196, 3210, 3221
Zero-point energy: 167.4 kcal/mol
Entropy at 298.15 K (vibrations below 60 cm^-1 counted as 60): 541.4 J/(mol K)
Rotational constants (GHz): 1.739, 0.178, 0.174

CS[C@@H](O)C(=O)OC[N+](=O)[O-], C4H7NO5S

18
CS[C@@H](O)C(=O)OC[N+](=O)[O-]
C 1.2352 -0.0785 -2.6222
S 0.3642 -1.5224 -1.9888
C 0.7937 -1.3727 -0.2220
O 2.1608 -1.3064 0.0213
C 0.1155 -0.1411 0.3217
O 0.6807 0.9044 0.5003
O -1.2034 -0.3363 0.5461
C -1.8783 0.7619 1.0616
N -1.6285 0.9012 2.5465
O -2.2448 1.8113 3.0717
O -0.8655 0.1283 3.0863
H 2.2914 -0.1425 -2.3751
H 0.8120 0.8501 -2.2462
H 1.1216 -0.1114 -3.7026
H 0.3720 -2.2619 0.2423
H 2.3751 -0.3793 0.1813
H -2.9418 0.5922 0.9514
H -1.5599 1.7031 0.6262

Frequencies (harmonic, cm-1): 36, 47, 53, 75, 110, 145, 175, 208, 265, 330, 359, 366, 386, 450, 565, 573, 640, 712, 729, 759, 810, 914, 921, 980, 994, 1098, 1114, 1144, 1209, 1281, 1296, 1308, 1359, 1383, 1410, 1443, 1476, 1479, 1494, 1644, 1804, 3052, 3108, 3126, 3146, 3155, 3210, 3760
Zero-point energy: 80.2 kcal/mol
Entropy at 298.15 K (vibrations below 60 cm^-1 counted as 60): 461.8 J/(mol K)
Rotational constants (GHz): 2.266, 0.489, 0.463

C1C[C@@H]2CO[C@@H]3OCNC[C@@H]3C[C@H]2C1, C11H19NO2

33
C1C[C@@H]2CO[C@@H]3OCNC[C@@H]3C[C@H]2C1
C -0.9788 -3.2352 -0.6291
C -2.0097 -2.1305 -0.9163
C -1.3777 -0.8267 -0.3720
C -1.2394 0.2639 -1.4242
O -0.2028 1.1848 -1.1319
C -0.2736 1.7987 0.1385
O 0.0588 3.1524 -0.0031
C 1.3972 3.3256 -0.4887
N 2.4019 2.7403 0.3506
C 2.1133 1.3258 0.5832
C 0.6948 1.1152 1.1128
C 0.3755 -0.3527 1.4106
C -0.0146 -1.2226 0.2221
C -0.1950 -2.6994 0.5655
H -1.4418 -4.2037 -0.4479
H -0.3029 -3.3483 -1.4789
H -2.2444 -2.0556 -1.9789
H -2.9446 -2.3435 -0.3994
H -1.9968 -0.4514 0.4478
H -0.9537 -0.1800 -2.3785
H -2.1867 0.7958 -1.5660
H -1.3024 1.7844 0.5086
H 1.4689 2.8810 -1.4809
H 1.5392 4.3999 -0.5505
H 2.4147 3.2271 1.2388
H 2.8431 0.9245 1.2867
H 2.2396 0.7978 -0.3637
H 0.6164 1.6717 2.0525
H 1.2452 -0.7895 1.9118
H -0.4463 -0.4006 2.1325
H 0.7445 -1.1434 -0.5632
H -0.7923 -2.7907 1.4783
H 0.7505 -3.2151 0.7327

Frequencies (harmonic, cm-1): 78, 84, 135, 172, 192, 244, 279, 293, 321, 333, 346, 426, 458, 478, 526, 559, 606, 633, 664, 690, 770, 810, 843, 879, 893, 902, 931, 938, 954, 969, 984, 1008, 1018, 1027, 1048, 1077, 1082, 1104, 1118, 1132, 1149, 1154, 1165, 1185, 1206, 1216, 1247, 1261, 1267, 1288, 1301, 1312, 1326, 1333, 1337, 1347, 1352, 1354, 1358, 1376, 1390, 1398, 1405, 1410, 1418, 1423, 1490, 1493, 1497, 1497, 1504, 1508, 1517, 1518, 3002, 3003, 3014, 3018, 3022, 3028, 3039, 3044, 3047, 3050, 3052, 3072, 3082, 3091, 3092, 3097, 3109, 3147, 3512
Zero-point energy: 188.0 kcal/mol
Entropy at 298.15 K (vibrations below 60 cm^-1 counted as 60): 439.1 J/(mol K)
Rotational constants (GHz): 1.591, 0.461, 0.397

C1C[C@@H]2CO[C@@H]3OCNC[C@H]3C[C@H]2C1, C11H19NO2

33
C1C[C@@H]2CO[C@@H]3OCNC[C@H]3C[C@H]2C1
C -1.5255 3.1494 0.7885
C -0.5942 2.4763 1.8105
C -0.1001 1.1794 1.1251
C 1.4174 1.0855 1.0417
O 1.8717 0.2545 -0.0141
C 1.3123 -1.0221 -0.0496
O 2.3770 -1.8803 -0.3799
C 1.9389 -3.2283 -0.5041
N 0.9730 -3.4341 -1.5435
C -0.1751 -2.5615 -1.3314
C 0.2085 -1.0965 -1.1036
C -1.0301 -0.2724 -0.7534
C -0.7665 1.1452 -0.2623
C -2.0242 1.9884 -0.0668
H -2.3246 3.7188 1.2602
H -0.9575 3.8384 0.1606
H -1.1427 2.2381 2.7211
H 0.2338 3.1249 2.0993
H -0.4766 0.3223 1.6898
H 1.8349 2.0668 0.8162
H 1.8384 0.7468 1.9949
H 0.9227 -1.3065 0.9429
H 2.8335 -3.8112 -0.6988
H 1.4902 -3.5493 0.4431
H 1.4023 -3.2252 -2.4365
H -0.7080 -2.9308 -0.4492
H -0.8589 -2.6508 -2.1755
H 0.6650 -0.7004 -2.0158
H -1.6755 -0.2406 -1.6359
H -1.6005 -0.7961 0.0233
H -0.1138 1.6600 -0.9754
H -2.4758 2.3022 -1.0077
H -2.7702 1.4089 0.4863

Frequencies (harmonic, cm-1): 74, 80, 123, 163, 213, 228, 268, 297, 324, 360, 368, 388, 440, 460, 515, 547, 572, 593, 645, 664, 768, 824, 842, 865, 883, 905, 931, 965, 982, 1005, 1009, 1021, 1033, 1048, 1069, 1077, 1092, 1098, 1109, 1137, 1152, 1173, 1177, 1194, 1196, 1217, 1242, 1263, 1265, 1286, 1296, 1314, 1325, 1332, 1335, 1343, 1350, 1356, 1362, 1372, 1392, 1401, 1405, 1409, 1417, 1424, 1486, 1493, 1497, 1498, 1503, 1509, 1510, 1518, 2924, 2995, 3002, 3004, 3014, 3017, 3021, 3031, 3035, 3044, 3053, 3054, 3086, 3089, 3092, 3093, 3109, 3141, 3522
Zero-point energy: 187.7 kcal/mol
Entropy at 298.15 K (vibrations below 60 cm^-1 counted as 60): 442.2 J/(mol K)
Rotational constants (GHz): 1.618, 0.435, 0.365